**Computed reaction energies (gas phase, 298.15 K, ±0.03 eV)**

reaction                                                                        type                                                 ΔH (eV)  ΔG (eV)  log10 K
O=C(NCS)OCCO + water, O → O=C(O)NCS + ethylene glycol, OCCO                     hydrolysis of the C(=O)-O bond                       0.169    0.087    -1.5
N#CC(N)C(=O)NCO + methane, C → hydrogen cyanide, C#N + CC(N)C(=O)NCO            exchange of groups with methane                      0.117    0.106    -1.8
OC(CS)CBr + hydrogen chloride, Cl → OC(CS)CCl + hydrogen bromide, Br            exchange of bromine for chlorine                     0.098    0.093    -1.6
C1NCC2CCSC2N1 + hydrogen peroxide, OO → O=S1CCC2CNCNC21 + water, O              oxidation of the sulfur atom with hydrogen peroxide  -2.200   -2.152   36.4
C=CC(C=O)C(=O)OC + hydrogen bromide, Br → COC(=O)C(C=O)C(C)Br                   addition of hydrogen bromide to the C=C bond         -0.810   -0.321   5.4
CSCNCC#N + water, O → CSCNCC(N)=O                                               addition of water to the C≡N bond                    -0.853   -0.365   6.2
O=[N+]([O-])CSCF + hydrogen peroxide, OO → O=[N+]([O-])CS(=O)CF + water, O      oxidation of the sulfur atom with hydrogen peroxide  -1.853   -1.787   30.2
NC(=O)C1(F)CCOC1 + chlorine, ClCl → NC(=O)C1(F)COCC1Cl + hydrogen chloride, Cl  chlorination of a saturated carbon                   -1.168   -1.145   19.4